# Enthalpies of isomers (computed, gas phase, 298.15 K)

## C17H15N (±0.8 kcal/mol)

isomer: ΔH relative to the lowest isomer listed (kcal/mol)
- N#Cc1ccc(Cc2cccc(C3CC3)c2)cc1: 0.0
- CC#Cc1cccc(/C=C/c2ccc(N)cc2)c1: 16.8

## C5H6F3NO (±0.2 kcal/mol)

- NC(=O)[C@@H]1C[C@H]1C(F)(F)F: 0.0
- NC(=O)[C@@H]1C[C@@H]1C(F)(F)F: 4.8

## C14H16ClN (±0.3 kcal/mol)

- C=C[C@@H](N/C=C/C1CC1)c1ccc(Cl)cc1: 0.1
- C=C[C@@H](N/C=C\C1CC1)c1ccc(Cl)cc1: 0.0

## C16H20N4O (±0.9 kcal/mol)

- C#C[C@@H]1C[C@@](N)(NC(=O)Nc2cccnc2)[C@H]2CCC[C@@H]12: 32.9
- CC(=O)N[C@@]1(C[C@H](C#N)c2cc[nH]c2)CCCC[C@@H]1C#N: 8.1
- Cc1cc(/N=N/[C@@]2(C(C)(C)C)CCO2)c2nccnc2c1: 62.2
- N#C[C@@H]1CCO[C@H]2CCCCN[C@@]12/C=N/c1ccncc1: 42.8
- c1cc(NC[C@@]23CCOC[C@@H]2CCN3)c2ncncc2c1: 20.9
- CC(C)(C)c1cccnc1CNc1cc(C(N)=O)ccn1: 0.0

## C9H12 (±0.19 kcal/mol)

- C#CC/C=C\C1CCC1: 1.9
- C#CC/C=C/C1CCC1: 0.0

## C14H15FO (±0.3 kcal/mol)

- C=C(C)/C=C\OCC(=C)c1ccc(F)cc1: 1.0
- C=C(C)/C=C/OCC(=C)c1ccc(F)cc1: 0.0

## C15H20N2O5 (±0.9 kcal/mol)

- CC(=O)Nc1ccc(C[C@@H]2C[C@@H]3NC[C@H](C(=O)O)[C@@H]3CO2)o1: 0.0
- CCO[C@@H]1C[C@@H](C(=O)O)OC[C@H]1Cc1ccncc1/C=N/O: 43.1

## C9H14FN (±0.2 kcal/mol)

- CC[C@@H]1CCC[C@@]1(N)C#CF: 0.0
- CC[C@@H]1CCC[C@]1(N)C#CF: 0.4